## Enthalpies of homolysis (computed, gas phase, 298.15 K, from a machine-learned potential, ±0.5 kcal/mol)

### C#CN1CC(OC)CC1=O

| bond | radicals formed | enthalpy of homolysis (kcal/mol) |
| --- | --- | --- |
| C-N | [C]#C + COC1C[N]C(=O)C1 | 123.1 |
| C-H | [C]#CN1CC(OC)CC1=O + hydrogen atom, [H] | 122.6 |
| C-H | C#CN1CC(OC)[CH]C1=O + hydrogen atom, [H] | 96.5 |
| C-H | C#CN1CC(O[CH2])CC1=O + hydrogen atom, [H] | 96.0 |
| C-H | C#CN1C[C](OC)CC1=O + hydrogen atom, [H] | 95.0 |
| C-H | C#CN1[CH]C(OC)CC1=O + hydrogen atom, [H] | 94.0 |
| C-O | C#CN1CC([O])CC1=O + methyl radical, [CH3] | 84.9 |
| C-O | C#CN1C[CH]CC1=O + methoxy radical, C[O] | 84.5 |

### NC(=O)c1cc(N)on1

| bond | radicals formed | enthalpy of homolysis (kcal/mol) |
| --- | --- | --- |
| C-H | NC(=O)c1[c]c(N)on1 + hydrogen atom, [H] | 123.6 |
| N-H | [NH]C(=O)c1cc(N)on1 + hydrogen atom, [H] | 115.9 |
| C-N | NC(=O)c1c[c]on1 + amino radical, [NH2] | 113.7 |
| C-C | N[C]=O + Nc1c[c]no1 | 105.7 |
| C-N | amino radical, [NH2] + Nc1cc([C]=O)no1 | 103.6 |
| N-H | [NH]c1cc(C(N)=O)no1 + hydrogen atom, [H] | 88.2 |

### N#CCCC(CN)c1ccc(Cl)cc1

| bond | radicals formed | enthalpy of homolysis (kcal/mol) |
| --- | --- | --- |
| C-C | [C]#N + [CH2]CC(CN)c1ccc(Cl)cc1 | 122.2 |
| C-H | N#CCCC(CN)c1c[c]c(Cl)cc1 + hydrogen atom, [H] | 114.3 |
| C-H | N#CCCC(CN)c1[c]cc(Cl)cc1 + hydrogen atom, [H] | 112.7 |
| C-C | N#CCC[CH]CN + Clc1cc[c]cc1 | 103.2 |
| C-H | N#CC[CH]C(CN)c1ccc(Cl)cc1 + hydrogen atom, [H] | 100.5 |
| N-H | N#CCCC(C[NH])c1ccc(Cl)cc1 + hydrogen atom, [H] | 99.6 |
| C-Cl | N#CCCC(CN)c1cc[c]cc1 + chlorine atom, [Cl] | 96.8 |
| C-H | N#CCCC([CH]N)c1ccc(Cl)cc1 + hydrogen atom, [H] | 93.2 |
| C-H | N#C[CH]CC(CN)c1ccc(Cl)cc1 + hydrogen atom, [H] | 93.1 |
| C-H | N#CCC[C](CN)c1ccc(Cl)cc1 + hydrogen atom, [H] | 89.3 |
| C-N | [CH2]C(CCC#N)c1ccc(Cl)cc1 + amino radical, [NH2] | 86.1 |
| C-C | [CH2]C#N + [CH2]C(CN)c1ccc(Cl)cc1 | 84.0 |
| C-C | [CH2]CC#N + NC[CH]c1ccc(Cl)cc1 | 80.4 |
| C-C | N#CCC[CH]c1ccc(Cl)cc1 + [CH2]N | 71.6 |